Calculated positions (pm), displacements from the relaxed shape (pm), forces (nN, ±0.014) and work on the way back, half of force times distance (zJ), distorted molecules. Atoms in the order of the SMILES, hydrogens last

## CC#CCC(=N)[N+](=O)[O-]

atom x y z dx dy dz Fx Fy Fz work
C1 195.9 241.3 36.2 3.1 3.8 -5.2 -7.230 -1.076 5.873 29
C2 77.0 151.3 47.3 0.3 2.2 2.7 4.278 3.252 -1.063 -3
C3 -15.2 78.1 53.8 3.8 2.0 5.3 -3.604 -2.578 0.108 9
C4 -129.1 -12.1 49.3 5.0 2.1 -0.5 -3.409 -0.603 3.328 10
C5 -117.5 -118.1 -48.4 2.5 3.1 5.6 -2.044 -4.122 -8.302 32
N6 -192.2 -132.7 -156.2 -3.4 0.2 1.5 3.497 0.770 4.075 3
N7 -5.3 -233.9 -27.3 4.6 -11.3 -1.5 -4.533 11.638 9.148 83
O8 9.1 -304.2 -114.2 -7.9 -3.3 1.2 2.823 -8.063 -7.554 2
O9 44.4 -223.3 85.1 3.0 -3.9 0.6 0.979 -1.928 -1.068 -5
H10 181.9 311.4 -34.8 1.1 -2.9 -0.1 -0.499 3.618 -3.780 5
H11 275.7 185.2 24.1 -7.4 4.2 5.0 6.330 -3.947 -1.370 35
H12 200.8 286.1 134.6 -5.3 -0.3 -3.1 0.570 0.803 0.109 2
H13 -229.7 36.4 23.9 -4.2 -3.3 -2.0 2.509 -0.453 0.701 5
H14 -145.4 -70.5 147.3 -0.8 -10.8 -0.8 0.604 2.043 -1.612 11
H15 -159.4 -211.1 -216.5 -3.2 2.0 -4.5 -0.268 0.644 1.407 2

Sum of the work: 221 zJ. Energy above the relaxed shape: 216 zJ

## C=C[C@H](O/C=C/F)SC

atom x y z dx dy dz Fx Fy Fz work
C1 -165.5 -53.4 -148.9 -4.8 17.1 14.5 16.892 -10.265 -40.210 420
C2 -39.9 -95.2 -158.0 -11.3 -9.0 1.7 4.475 2.581 -1.315 38
C3 48.3 -69.7 -42.9 -8.1 -7.0 -3.7 4.040 0.146 0.021 17
O4 -31.1 -34.5 66.9 -3.9 0.8 -4.6 1.843 -1.751 2.095 9
C5 40.7 -41.1 187.6 3.1 -5.6 -4.3 1.696 1.814 -5.296 -9
C6 -14.0 -93.5 290.8 8.9 -6.6 -7.3 -7.706 -1.252 1.432 35
F7 37.3 -79.1 408.8 1.8 0.6 -10.0 1.809 -0.375 3.145 14
S8 169.9 79.9 -70.1 -8.7 10.9 0.1 3.823 -8.004 0.216 60
C9 64.7 192.8 -118.9 -1.6 -12.3 -12.7 -3.140 12.128 8.397 125
H10 -205.8 -42.5 -81.3 10.2 -2.2 -5.5 -19.979 6.281 33.405 201
H11 -220.1 -88.4 -252.7 -4.8 -0.1 2.2 1.070 2.519 4.500 -2
H12 27.0 -110.1 -251.6 0.6 5.9 -3.7 -3.088 -0.248 2.126 6
H13 130.0 -152.9 -36.1 11.9 -2.2 -17.2 -2.737 1.729 1.207 29
H14 140.7 1.0 187.7 5.6 -10.5 -8.8 -0.257 0.018 -0.132 0
H15 -125.6 -122.4 292.9 -5.8 11.8 -5.6 3.243 0.119 -0.228 8
H16 -4.1 190.3 -196.0 -17.0 2.0 3.4 -1.228 -0.603 -3.063 -5
H17 133.6 296.7 -111.9 5.7 2.4 3.0 -3.251 -3.981 -1.245 16
H18 -9.3 218.9 -10.5 -4.9 1.0 14.1 2.495 -0.858 -5.051 42

Sum of the work: 1004 zJ. Energy above the relaxed shape: 913 zJ

## OB(O)[C@H]1CN=NN1

atom x y z dx dy dz Fx Fy Fz work
O1 76.3 -209.6 -101.1 -13.8 4.2 -16.6 8.898 1.899 5.044 99
B2 89.5 -66.8 -34.3 -7.1 22.4 -3.1 22.656 -23.236 2.864 345
O3 209.9 -54.3 52.2 3.6 -4.2 13.2 -6.417 0.711 -4.706 44
C4 -20.3 -6.2 -53.7 6.8 -13.9 -6.2 -20.477 18.641 0.282 200
C5 -130.1 -7.5 62.3 -0.9 0.1 -3.2 3.412 -4.227 5.068 10
N6 -165.1 125.4 99.9 13.5 -5.4 12.9 -4.284 3.851 -2.867 58
N7 -113.9 216.7 30.3 -13.9 4.6 -6.2 3.147 -7.574 3.336 50
N8 10.6 135.5 -22.8 0.2 -12.4 -0.4 1.227 9.374 -1.483 58
H9 177.2 -260.0 -67.5 8.3 5.3 -1.7 -7.432 3.480 -2.540 19
H10 188.7 38.9 59.4 -7.7 -2.4 -8.3 1.639 1.934 1.960 17
H11 -68.1 6.7 -144.3 9.4 9.9 -0.4 -1.586 -2.272 -3.445 18
H12 -218.4 -70.6 39.6 -6.2 2.9 -2.9 0.978 0.825 0.538 3
H13 -75.4 -44.3 165.4 8.5 -5.0 5.7 -2.234 0.364 -3.940 22
H14 37.4 213.6 -89.4 -2.7 11.6 13.0 0.475 -3.770 -0.111 23

Sum of the work: 965 zJ. Energy above the relaxed shape: 965 zJ

## C[S@](=O)[C@H](N)C(=O)NCC#N

atom x y z dx dy dz Fx Fy Fz work
C1 -85.3 301.8 -34.0 -1.4 -3.5 3.4 4.186 4.518 2.160 7
S2 -102.0 140.8 -68.8 9.4 8.8 3.4 -2.862 -6.862 -1.010 45
O3 -202.2 84.2 30.0 2.9 1.1 -3.6 0.245 0.606 -0.476 -2
C4 52.2 73.5 -12.1 -4.2 -1.9 7.6 4.112 -0.081 -3.471 22
N5 150.8 139.6 -105.4 -4.5 5.0 -0.7 3.452 -2.014 1.316 13
C6 63.7 -83.0 -13.0 2.1 -5.3 13.8 9.584 4.526 -12.614 89
O7 157.4 -130.4 -103.0 5.6 3.6 -16.9 -6.805 1.954 7.912 82
N8 -36.2 -139.5 37.2 2.5 2.0 0.3 -2.197 -6.637 2.284 9
C9 -46.8 -284.5 38.2 -0.3 1.0 3.5 0.112 -1.042 -5.752 11
C10 5.6 -338.9 161.9 -7.5 7.5 7.1 8.917 -9.448 12.213 26
N11 68.9 -402.2 258.5 9.9 -8.3 8.9 -8.478 8.487 -12.388 132
H12 -63.9 321.4 70.2 -3.4 5.4 1.9 -0.163 -0.345 0.738 0
H13 -173.7 350.5 -58.0 3.5 -5.7 2.4 -2.789 1.199 -0.908 9
H14 -3.1 347.9 -89.4 0.7 6.1 11.7 -0.326 -0.476 -0.399 4
H15 65.9 104.3 86.3 3.2 -1.5 1.2 0.261 1.244 3.019 -1
H16 219.1 200.8 -45.4 0.1 7.9 7.3 -2.334 -3.054 -2.680 22
H17 205.7 55.9 -158.7 -2.4 -4.4 -9.6 -2.404 3.873 3.189 21
H18 -108.1 -88.4 81.1 8.0 -2.4 9.4 -1.563 1.837 0.806 5
H19 -153.2 -308.9 20.5 -2.6 7.4 -7.5 0.793 -0.122 0.787 4
H20 9.1 -327.2 -67.5 2.0 -4.9 -14.9 -1.737 1.833 5.272 46

Sum of the work: 544 zJ. Energy above the relaxed shape: 588 zJ